Conformers of NC(=O)C[P@@H]c1ccco1, calculated (isolated molecules, atoms numbered as in the SMILES, hydrogens last, ±0.004 eV)

{"conformer": "1", "shape": "H11-N1-C2-O3 162°; N1-C2-C4-P5 99°; C2-C4-P5-C6 -46°; C4-P5-C6-C7 107°", "relative_energy_ev": 0.000}
{"conformer": "2", "shape": "H11-N1-C2-O3 -167°; N1-C2-C4-P5 -92°; C2-C4-P5-C6 72°; C4-P5-C6-C7 -134°", "relative_energy_ev": 0.001}
{"conformer": "3", "shape": "H11-N1-C2-O3 -166°; N1-C2-C4-P5 -95°; C2-C4-P5-C6 68°; C4-P5-C6-C7 -127°", "relative_energy_ev": 0.004}
{"conformer": "4", "shape": "H11-N1-C2-O3 163°; N1-C2-C4-P5 80°; C2-C4-P5-C6 -94°; C4-P5-C6-C7 -130°", "relative_energy_ev": 0.015}
{"conformer": "5", "shape": "H11-N1-C2-O3 -9°; N1-C2-C4-P5 -99°; C2-C4-P5-C6 -169°; C4-P5-C6-C7 -128°", "relative_energy_ev": 0.051}